**Conformers of NS(=O)(=O)[C@H]1CC[C@@H]2CCC[C@H]3CCCC[C@]321, calculated (gas phase, atoms numbered as in the SMILES, hydrogens last, from a machine-learned potential, ±0.004 eV)**

conformer	shape	energy above the lowest (eV)
1	H18-N1-S2-O3 130°; N1-S2-C5-C6 60°; C7 on C8 axial; C13 on C12 equatorial; C16 on C17 axial; C5 on C17 equatorial; C11 on C12 axial; C5 on C17 axial; C8 on C17 equatorial	0.000
2	H18-N1-S2-O3 2°; N1-S2-C5-C6 -59°; C7 on C8 axial; C13 on C12 equatorial; C16 on C17 axial; C5 on C17 equatorial; C11 on C12 axial; C5 on C17 axial; C8 on C17 equatorial	0.080
3	H18-N1-S2-O3 128°; N1-S2-C5-C6 62°	0.147